Effects of one substituent, computed (gas phase, 298.15 K, from a machine-learned potential, ±2 kJ/mol)

**Bond dissociation enthalpy**

substituent,molecule,product,bond dissociation enthalpy (kJ/mol)
mercapto,C#CCNc1cccc(S)c1,C#C[CH2] + [NH]c1cccc(S)c1,253
methylthio,C#CCNc1cccc(SC)c1,C#C[CH2] + CSc1cccc([NH])c1,249
ethyl,C#CCNc1cccc(CC)c1,C#C[CH2] + CCc1cccc([NH])c1,251
ethynyl,C#CCNc1cccc(C#C)c1,C#C[CH2] + C#Cc1cccc([NH])c1,254
vinyl,C#CCNc1cccc(C=C)c1,C#C[CH2] + C=Cc1cccc([NH])c1,252
H,C#CCNc1ccccc1,C#C[CH2] + [NH]c1ccccc1,251
acetamido,C#CCNc1cccc(NC(C)=O)c1,C#C[CH2] + CC(=O)Nc1cccc([NH])c1,254
hydroxymethyl,C#CCNc1cccc(CO)c1,C#C[CH2] + [NH]c1cccc(CO)c1,251
amino,C#CCNc1cccc(N)c1,C#C[CH2] + [NH]c1cccc(N)c1,251
chloro,C#CCNc1cccc(Cl)c1,C#C[CH2] + [NH]c1cccc(Cl)c1,255
dimethylamino,C#CCNc1cccc(N(C)C)c1,C#C[CH2] + CN(C)c1cccc([NH])c1,251
trifluoromethyl,C#CCNc1cccc(C(F)(F)F)c1,C#C[CH2] + [NH]c1cccc(C(F)(F)F)c1,258
acetoxy,C#CCNc1cccc(OC(C)=O)c1,C#C[CH2] + CC(=O)Oc1cccc([NH])c1,253
methyl,C#CCNc1cccc(C)c1,C#C[CH2] + Cc1cccc([NH])c1,250
carboxy,C#CCNc1cccc(C(=O)O)c1,C#C[CH2] + [NH]c1cccc(C(=O)O)c1,256
fluoro,C#CCNc1cccc(F)c1,C#C[CH2] + [NH]c1cccc(F)c1,255
cyano,C#CCNc1cccc(C#N)c1,C#C[CH2] + N#Cc1cccc([NH])c1,260
nitro,C#CCNc1cccc([N+](=O)[O-])c1,C#C[CH2] + [NH]c1cccc([N+](=O)[O-])c1,261
methylsulfonyl,C#CCNc1cccc(S(C)(=O)=O)c1,C#C[CH2] + CS(=O)(=O)c1cccc([NH])c1,261
tert-butyl,C#CCNc1cccc(C(C)(C)C)c1,C#C[CH2] + CC(C)(C)c1cccc([NH])c1,251

**Hydrogenation of the C=C bond with [H][H]**

substituent,molecule,product,reaction enthalpy (kJ/mol)
carboxy,C=CC(NC(C)=O)OC(=O)CC(=O)O,CCC(NC(C)=O)OC(=O)CC(=O)O,-132
4-methylphenyl,C=CC(NC(C)=O)OC(=O)Cc1ccc(C)cc1,CCC(NC(C)=O)OC(=O)Cc1ccc(C)cc1,-138
2-furyl,C=CC(NC(C)=O)OC(=O)Cc1ccco1,CCC(NC(C)=O)OC(=O)Cc1ccco1,-137
propynyl,C=CC(NC(C)=O)OC(=O)CC#CC,CC#CCC(=O)OC(CC)NC(C)=O,-137
H,C=CC(NC(C)=O)OC(C)=O,CCC(NC(C)=O)OC(C)=O,-135
trifluoromethoxy,C=CC(NC(C)=O)OC(=O)COC(F)(F)F,CCC(NC(C)=O)OC(=O)COC(F)(F)F,-137

**Proton affinity**

substituent,molecule,product,proton affinity (kJ/mol)
H,CNC(=O)NCC#N,CNC(=[OH+])NCC#N,870
nitro,N#CCNC(=O)NC[N+](=O)[O-],N#CCNC(=[OH+])NC[N+](=O)[O-],836
acetoxy,CC(=O)OCNC(=O)NCC#N,CC(=O)OCNC(=[OH+])NCC#N,895
acetamido,CC(=O)NCNC(=O)NCC#N,CC(=O)NCNC(=[OH+])NCC#N,926
ethyl,CCCNC(=O)NCC#N,CCCNC(=[OH+])NCC#N,884
vinyl,C=CCNC(=O)NCC#N,C=CCNC(=[OH+])NCC#N,890
carboxy,N#CCNC(=O)NCC(=O)O,N#CCNC(=[OH+])NCC(=O)O,880
bromo,N#CCNC(=O)NCBr,N#CCNC(=[OH+])NCBr,853
benzyl,N#CCNC(=O)NCCc1ccccc1,N#CCNC(=[OH+])NCCc1ccccc1,897
methylthio,CSCNC(=O)NCC#N,CSCNC(=[OH+])NCC#N,878
methoxycarbonyl,COC(=O)CNC(=O)NCC#N,COC(=O)CNC(=[OH+])NCC#N,899
trifluoromethyl,N#CCNC(=O)NCC(F)(F)F,N#CCNC(=[OH+])NCC(F)(F)F,845
mercapto,N#CCNC(=O)NCS,N#CCNC(=[OH+])NCS,873
methyl,CCNC(=O)NCC#N,CCNC(=[OH+])NCC#N,877
fluoro,N#CCNC(=O)NCF,N#CCNC(=[OH+])NCF,843
ethynyl,C#CCNC(=O)NCC#N,C#CCNC(=[OH+])NCC#N,879
cyano,N#CCNC(=O)NCC#N,N#CCNC(=[OH+])NCC#N,832
methylsulfonyl,CS(=O)(=O)CNC(=O)NCC#N,CS(=O)(=O)CNC(=[OH+])NCC#N,875
formyl,N#CCNC(=O)NCC=O,N#CCNC(=[OH+])NCC=O,876
tert-butyl,CC(C)(C)CNC(=O)NCC#N,CC(C)(C)CNC(=[OH+])NCC#N,887